**Conformers of ONC1COC1 (calculated, gas phase, atoms numbered as in the SMILES, hydrogens last, from a machine-learned potential, ±0.004 eV)**

| conformer | shape | relative energy (eV) |
| --- | --- | --- |
| 1 | H7-O1-N2-C3 125°; O1-N2-C3-C4 65° | 0.000 |
| 2 | H7-O1-N2-C3 125°; O1-N2-C3-C4 39° | 0.008 |
| 3 | H7-O1-N2-C3 -54°; O1-N2-C3-C4 -173° | 0.180 |

13
ONC1COC1 conformer 1, 0.000 eV
O -0.3092 2.0319 -0.9127
N 0.6493 1.1789 -0.2593
C -0.1069 0.1804 0.4676
C -0.9438 -0.7827 -0.3854
O 0.0784 -1.8028 -0.2805
C 0.7552 -1.0521 0.7490
H -0.0553 2.9041 -0.6049
H 1.1098 0.7098 -1.0352
H -0.6037 0.6551 1.3082
H -1.1236 -0.4780 -1.4149
H -1.8745 -1.1076 0.0814
H 1.8221 -0.9452 0.5516
H 0.6023 -1.4916 1.7351

13
ONC1COC1 conformer 2, 0.008 eV
O 0.1791 -0.7302 -1.8000
N -0.9435 -0.7114 -0.9032
C -0.5765 0.0346 0.2798
C 0.2880 1.3055 0.1921
O 1.2149 0.7658 1.1582
C 0.5716 -0.5247 1.1209
H 0.3093 -1.6685 -1.9500
H -1.6443 -0.1834 -1.4119
H -1.4959 0.1768 0.8454
H 0.7582 1.4495 -0.7800
H -0.1645 2.2326 0.5415
H 0.3267 -0.8870 2.1180
H 1.1768 -1.2596 0.5891

13
ONC1COC1 conformer 3, 0.180 eV
O -1.3604 1.8791 -0.1942
N -1.1741 0.5901 0.3850
C 0.1986 0.1785 0.1979
C 0.4360 -1.2705 0.6350
O 0.6460 -1.6921 -0.7245
C 0.4808 -0.3411 -1.2123
H -0.6936 2.4614 0.1936
H -1.3699 0.6923 1.3768
H 0.9197 0.9112 0.5776
H -0.4326 -1.7538 1.0834
H 1.3199 -1.4343 1.2510
H -0.3644 -0.2475 -1.8908
H 1.3940 0.0266 -1.6786